## Computed isomers (gas phase, 298.15 K, ±1.6 kJ/mol)

### C10H13N

isomer: enthalpy above the lowest of these (kJ/mol)
- C=C(C)/C(=C\CC#N)C1CC1: 156
- C=C(C)/C=C(\CC#N)C1CC1: 151
- Cc1ccc([C@@H]2C[N@@]2C)cc1: 63
- Cc1ccc(N2C[C@@H]2C)cc1: 51
- CC/C(C)=C/c1ccncc1: 0

### C11H20O5S

- CC[C@@]1(O)[C@@H](C(=O)OC)CCC[C@H]1S(C)(=O)=O: 17
- CC[C@@]1(O)[C@@H](C(=O)OC)CCC[C@@H]1S(C)(=O)=O: 3
- CC[C@]1(O)[C@@H](C(=O)OC)CCC[C@@H]1S(C)(=O)=O: 3
- CC[C@@]1(O)[C@H](C(=O)OC)CCC[C@@H]1S(C)(=O)=O: 0